Reaction enthalpies from bond strengths, calculated (gas phase, 298.15 K, bond dissociation enthalpies in kcal/mol, from a machine-learned potential, ±0.6 kcal/mol)

CC(=O)c1ccc2ccc(S)cc2n1 + N (ammonia) -> NS + CC(=O)c1ccc2ccccc2n1: ΔH 15.8 kcal/mol
  broken: S-C in CC(=O)c1ccc2ccc(S)cc2n1 88.1, N-H in N (ammonia) 107.2
  formed: S-N in NS 66.6, C-H in CC(=O)c1ccc2ccccc2n1 112.9

CC(=O)c1ccc2ccc(S)nc2c1 + C (methane) -> CC(=O)c1ccc2ccc(C)nc2c1 + S (hydrogen sulfide): ΔH -0.9 kcal/mol
  broken: C-S in CC(=O)c1ccc2ccc(S)nc2c1 84.8, C-H in C (methane) 104.7
  formed: C-C in CC(=O)c1ccc2ccc(C)nc2c1 99.5, S-H in S (hydrogen sulfide) 90.9